**Geometry of CN[C@@]12CNCC[C@@]1(O)[C@@H](F)C[C@@H](OCN)C2, C11H22FN3O2 (calculated, gas phase, Å, at the energy minimum)**

Rotational constants (GHz): 0.821, 0.373, 0.328

39
C11H22FN3O2
C 1.68 -1.14 -1.59
N 1.33 -0.30 -0.46
C 0.24 -0.80 0.40
C 0.75 -2.07 1.10
N 1.99 -1.85 1.84
C 1.84 -0.80 2.84
C 1.26 0.51 2.30
C -0.01 0.25 1.51
O -1.05 -0.23 2.39
C -0.66 1.54 0.98
F 0.25 2.25 0.19
C -1.91 1.25 0.18
C -1.73 0.18 -0.91
O -0.94 0.62 -2.01
C -1.55 1.64 -2.79
N -0.84 1.83 -4.02
C -1.08 -1.07 -0.34
H 0.85 -1.35 -2.28
H 2.46 -0.64 -2.16
H 2.10 -2.09 -1.26
H 1.07 0.61 -0.82
H -0.01 -2.43 1.78
H 0.92 -2.86 0.36
H 2.69 -1.54 1.17
H 2.80 -0.62 3.30
H 1.20 -1.20 3.64
H 1.04 1.20 3.12
H 1.99 0.99 1.65
H -0.64 -0.73 3.09
H -0.89 2.17 1.83
H -2.66 0.89 0.88
H -2.28 2.18 -0.24
H -2.73 -0.08 -1.29
H -2.58 1.35 -3.00
H -1.55 2.58 -2.24
H 0.10 2.14 -3.84
H -0.79 0.96 -4.53
H -0.92 -1.79 -1.14
H -1.77 -1.53 0.37